Calculated electron affinities of radicals (gas phase, 298.15 K, machine-learned potential, ±2 kJ/mol)

radical: anion; electron affinity (kJ/mol)
[NH]C(=O)c1coc(C(F)(F)F)n1: [NH-]C(=O)c1coc(C(F)(F)F)n1; 328